Bond dissociation enthalpies (calculated, isolated molecules, 298.15 K, ±2 kJ/mol)

NC(=O)c1cc(C=O)on1

bond: radicals formed | bond dissociation enthalpy (kJ/mol)
C-N: amino radical, [NH2] + O=[C]c1cc(C=O)on1 | 436.3
C-C: N[C]=O + O=Cc1c[c]no1 | 444.9
C-C: NC(=O)c1c[c]on1 + formyl radical, [CH]=O | 427.4
N-H: [NH]C(=O)c1cc(C=O)on1 + hydrogen atom, [H] | 487.5
C-H: NC(=O)c1[c]c(C=O)on1 + hydrogen atom, [H] | 519.9
C-H: NC(=O)c1cc([C]=O)on1 + hydrogen atom, [H] | 386.2

[N-]=[N+]=CC(=O)CBr

C-C: [CH]=[N+]=[N-] + O=[C]CBr | 371.1
C-C: [N-]=[N+]=C[C]=O + [CH2]Br | 340.0
C-Br: [CH2]C(=O)C=[N+]=[N-] + bromine atom, [Br] | 265.6
C-H: [N-]=[N+]=[C]C(=O)CBr + hydrogen atom, [H] | 442.7
C-H: [N-]=[N+]=CC(=O)[CH]Br + hydrogen atom, [H] | 385.5

CS(=O)(=O)c1cc(N)n[nH]1

C-S: methyl radical, [CH3] + Nc1cc([S](=O)=O)[nH]n1 | 306.1
C-S: C[S](=O)=O + Nc1c[c][nH]n1 | 365.4
C-N: CS(=O)(=O)c1c[c]n[nH]1 + amino radical, [NH2] | 461.8
C-H: [CH2]S(=O)(=O)c1cc(N)n[nH]1 + hydrogen atom, [H] | 435.5
C-H: CS(=O)(=O)c1[c]c(N)n[nH]1 + hydrogen atom, [H] | 509.5
N-H: CS(=O)(=O)c1cc([NH])n[nH]1 + hydrogen atom, [H] | 386.9
N-H: CS(=O)(=O)C1=CC(N)=N[N]1 + hydrogen atom, [H] | 391.8